## Computed conformers (gas phase, atoms numbered as in the SMILES, hydrogens last, ±0.004 eV)

### N#CCNC(=O)[C@@H](N)C=O

conformer,shape,ΔE (eV)
1,C2-C3-N4-C5 -110°; C3-N4-C5-O6 -5°; N4-C5-C7-N8 -8°; C5-C7-N8-H15 131°; C5-C7-C9-O10 -133°; hydrogen bond N4-H···N8 2.14 Å; hydrogen bond N8-H···O10 2.16 Å,0.000
2,C2-C3-N4-C5 106°; C3-N4-C5-O6 4°; N4-C5-C7-N8 -5°; C5-C7-N8-H15 131°; C5-C7-C9-O10 -134°; hydrogen bond N4-H···N8 2.15 Å; hydrogen bond N8-H···O10 2.15 Å,0.013

### N#CCNC(=O)[C@@H](N)Cc1ccccc1

conformer,shape,ΔE (eV)
1,C2-C3-N4-C5 85°; C3-N4-C5-O6 6°; N4-C5-C7-N8 3°; C5-C7-N8-H20 97°; C5-C7-C9-C10 -72°; hydrogen bond N4-H···N8 2.13 Å,0.000
2,C2-C3-N4-C5 -107°; C3-N4-C5-O6 -4°; N4-C5-C7-N8 9°; C5-C7-N8-H20 90°; C5-C7-C9-C10 -71°,0.025
3,C2-C3-N4-C5 103°; C3-N4-C5-O6 6°; N4-C5-C7-N8 -16°; C5-C7-N8-H20 162°; C5-C7-C9-C10 176°,0.042
4,C2-C3-N4-C5 113°; C3-N4-C5-O6 3°; N4-C5-C7-N8 16°; C5-C7-N8-H20 -160°; C5-C7-C9-C10 172°,0.067
5,C2-C3-N4-C5 -98°; C3-N4-C5-O6 -7°; N4-C5-C7-N8 13°; C5-C7-N8-H20 83°; C5-C7-C9-C10 171°,0.074

### N#CCNC(=O)[C@@H](N)S

conformer,shape,ΔE (eV)
1,C2-C3-N4-C5 -98°; C3-N4-C5-O6 -6°; N4-C5-C7-N8 15°; C5-C7-N8-H14 -158°; C5-C7-S9-H16 31°,0.000
2,C2-C3-N4-C5 119°; C3-N4-C5-O6 1°; N4-C5-C7-N8 18°; C5-C7-N8-H14 -159°; C5-C7-S9-H16 30°,0.002
3,C2-C3-N4-C5 -104°; C3-N4-C5-O6 -5°; N4-C5-C7-N8 -29°; C5-C7-N8-H14 -76°; C5-C7-S9-H16 -64°,0.049
4,C2-C3-N4-C5 108°; C3-N4-C5-O6 3°; N4-C5-C7-N8 -146°; C5-C7-N8-H14 -160°; C5-C7-S9-H16 -74°,0.063

### N#CCNC(=O)[C@@H](N)c1ccc(Cl)cc1

conformer,shape,ΔE (eV)
1,C2-C3-N4-C5 -113°; C3-N4-C5-O6 -3°; N4-C5-C7-N8 -25°; C5-C7-N8-H20 169°; C5-C7-C9-C10 80°,0.000
2,C2-C3-N4-C5 117°; C3-N4-C5-O6 6°; N4-C5-C7-N8 -21°; C5-C7-N8-H20 -78°; C5-C7-C9-C10 88°,0.013
3,C2-C3-N4-C5 176°; C3-N4-C5-O6 3°; N4-C5-C7-N8 -23°; C5-C7-N8-H20 -75°; C5-C7-C9-C10 83°,0.029
4,C2-C3-N4-C5 102°; C3-N4-C5-O6 3°; N4-C5-C7-N8 14°; C5-C7-N8-H20 88°; C5-C7-C9-C10 136°; hydrogen bond N4-H···N8 2.12 Å,0.060
5,C2-C3-N4-C5 -179°; C3-N4-C5-O6 -3°; N4-C5-C7-N8 -147°; C5-C7-N8-H20 -158°; C5-C7-C9-C10 94°,0.072

### N#CCNC(=O)[C@@H](N)c1ccccc1

conformer,shape,ΔE (eV)
1,C2-C3-N4-C5 -113°; C3-N4-C5-O6 -1°; N4-C5-C7-N8 -25°; C5-C7-N8-H19 167°; C5-C7-C9-C10 82°,0.000
2,C2-C3-N4-C5 116°; C3-N4-C5-O6 6°; N4-C5-C7-N8 -20°; C5-C7-N8-H19 -80°; C5-C7-C9-C10 -85°,0.012
3,C2-C3-N4-C5 179°; C3-N4-C5-O6 4°; N4-C5-C7-N8 -23°; C5-C7-N8-H19 166°; C5-C7-C9-C10 -94°,0.028
4,C2-C3-N4-C5 -95°; C3-N4-C5-O6 -8°; N4-C5-C7-N8 12°; C5-C7-N8-H19 88°; C5-C7-C9-C10 137°,0.068

### N#Cc1ccc([C@@H](N)C(=O)NCCl)cc1

conformer,shape,ΔE (eV)
1,C5-C6-C7-N8 161°; C6-C7-N8-H19 -51°; C6-C7-C9-O10 82°; C7-C9-N11-C12 -175°; C9-N11-C12-Cl13 91°,0.000
2,C5-C6-C7-N8 101°; C6-C7-N8-H19 40°; C6-C7-C9-O10 36°; C7-C9-N11-C12 173°; C9-N11-C12-Cl13 -88°; hydrogen bond N11-H···N8 2.13 Å,0.055
3,C5-C6-C7-N8 -173°; C6-C7-N8-H19 -169°; C6-C7-C9-O10 143°; C7-C9-N11-C12 174°; C9-N11-C12-Cl13 -86°,0.140